**Conformers of Br[C@H]1C[C@H]2CCOC[C@@H]2[C@@H]1/C=N/[C@H]1CNCS1 (computed, gas phase, atoms numbered as in the SMILES, hydrogens last, from a machine-learned potential, ±0.1 kcal/mol)**

conformer: shape, relative energy (kcal/mol)
1: C9-C10-C11-N12 -100°; C11-N12-C13-C14 -127°; C3 on C4 equatorial; C10 on C9 equatorial, 0.00
2: C9-C10-C11-N12 -96°; C11-N12-C13-C14 135°; C3 on C4 equatorial; C10 on C9 equatorial, 0.22
3: C9-C10-C11-N12 -95°; C11-N12-C13-C14 135°; C3 on C4 equatorial; C10 on C9 equatorial, 0.23
4: C9-C10-C11-N12 -98°; C11-N12-C13-C14 131°; C3 on C4 equatorial; C10 on C9 equatorial, 0.25